## Computed reaction energies (isolated molecules, 298.15 K, machine-learned potential, ±0.6 kcal/mol)

reaction,type,reaction enthalpy (kcal/mol),Gibbs energy of reaction (kcal/mol)
C#CCC(=N)OCC(N)=O + water (O) ⇌ C#CCC(=N)OCC(=O)O + ammonia (N),hydrolysis of the C(=O)-N bond,2.1,2.0
C#CCC(=N)OCC(N)=O + chlorine (ClCl) ⇌ C#CC(Cl)C(=N)OCC(N)=O + hydrogen chloride (Cl),chlorination of a saturated carbon,-22.6,-22.6
C#CCC(=N)OCC(N)=O + methane (C) ⇌ C#CCC(=N)OC + acetamide (CC(N)=O),exchange of groups with methane,3.7,-0.4
C#CCC(=N)OCC(N)=O + chlorine (ClCl) ⇌ C#CCC(=N)OC(Cl)C(N)=O + hydrogen chloride (Cl),chlorination of a saturated carbon,-25.6,-25.2
C#CCC(=N)OCCO + chlorine (ClCl) ⇌ C#CCC(=N)OCC(O)Cl + hydrogen chloride (Cl),chlorination of a saturated carbon,-33.8,-32.9
C#CCC(=N)OCCO ⇌ C#CCC(=N)OC=C + water (O),loss of water,10.2,-1.7
C#CCC(=N)OCCO + chlorine (ClCl) ⇌ C#CCC(=N)OC(Cl)CO + hydrogen chloride (Cl),chlorination of a saturated carbon,-28.3,-27.8
C#CCC(=N)OCCO + methane (C) ⇌ C#CCC(=N)OC + ethanol (CCO),exchange of groups with methane,6.8,4.0
C#CCC(=N)OC[N+](=O)[O-] + 3 hydrogen ([H][H]) ⇌ C#CCC(=N)OCN + 2 water (O),reduction of the nitro group with hydrogen,-111.3,-107.9
C#CCC(=N)OC[N+](=O)[O-] + chlorine (ClCl) ⇌ C#CCC(=N)OC(Cl)[N+](=O)[O-] + hydrogen chloride (Cl),chlorination of a saturated carbon,-23.8,-23.1
C#CCC(=N)OC[N+](=O)[O-] + chlorine (ClCl) ⇌ C#CC(Cl)C(=N)OC[N+](=O)[O-] + hydrogen chloride (Cl),chlorination of a saturated carbon,-21.6,-20.9
C#CCC(=N)OC[N+](=O)[O-] + hydrogen ([H][H]) ⇌ C=CCC(=N)OC[N+](=O)[O-],hydrogenation of the C#C bond to C=C,-41.0,-32.2